**Interaction energies, computed (gas phase, molecules kept rigid in the shapes that they have in contact, zero with the same shapes far apart, machine-learned potential, ±0.4 kJ/mol)**

OCC[C@@H]1CO1 and C#C, C···C:

distance (Å)  interaction energy (kJ/mol)
2.94          -14
3.14          -22
3.34          -24
3.54          -23
3.74          -21
4.04          -16
4.34          -12
4.84          -8
5.34          -5
6.34          -2
7.34          -1
9.34          0

C=CCF and OC=O, C···H:

distance (Å)  interaction energy (kJ/mol)
1.93          -10
2.13          -21
2.33          -24
2.53          -22
2.73          -19
3.03          -15
3.33          -11
3.83          -6
4.33          -4
5.33          -2
6.33          -1
8.33          0

C=CC(C)(O)O and Cl, O···Cl:

distance (Å)  interaction energy (kJ/mol)
2.70          -10
2.90          -27
3.10          -31
3.30          -29
3.50          -25
3.80          -18
4.10          -12
4.60          -6
5.10          -3
6.10          -1
7.10          0
9.10          0

C[SiH2]CC#N and S, Si···S:

distance (Å)  interaction energy (kJ/mol)
3.69          -10
3.89          -14
4.09          -15
4.29          -15
4.49          -13
4.79          -11
5.09          -9
5.59          -6
6.09          -4
7.09          -2
8.09          -1
10.09         0